# Computed conformers of O=C/C=C/[C@@H]1C[C@@H]1Br (isolated molecules, atoms numbered as in the SMILES, hydrogens last, from a machine-learned potential, ±0.1 kcal/mol)

conformer: shape | ΔE (kcal/mol)
- 1: O1-C2-C3-C4 179°; C3-C4-C5-C6 -19° | 0.00
- 2: O1-C2-C3-C4 1°; C3-C4-C5-C6 6° | 2.08

15
O=C/C=C/[C@@H]1C[C@@H]1Br conformer 1, 0.00 kcal/mol
O 0.7820 -2.9059 -2.3057
C 0.8900 -1.7314 -2.0322
C 0.5049 -1.1517 -0.7411
C 0.6715 0.1556 -0.5156
C 0.3173 0.8745 0.7231
C -0.6469 0.3029 1.7283
C -1.0522 1.4822 0.9087
Br -2.3890 1.2775 -0.4343
H 1.2988 -1.0136 -2.7663
H 0.0940 -1.8259 -0.0017
H 1.1023 0.7617 -1.3072
H 1.1119 1.4976 1.1144
H -0.4528 0.4612 2.7782
H -1.1142 -0.6382 1.4814
H -1.1177 2.4535 1.3701

15
O=C/C=C/[C@@H]1C[C@@H]1Br conformer 2, 2.08 kcal/mol
O 0.4066 -1.4144 3.1488
C -0.5442 -0.8961 2.6052
C -0.4875 -0.2157 1.2959
C 0.6578 -0.1558 0.6066
C 0.8585 0.4510 -0.7192
C -0.2205 1.2223 -1.4402
C 0.1988 -0.1022 -1.9696
Br -1.0027 -1.5760 -1.8803
H -1.5339 -0.9110 3.0906
H -1.4075 0.2194 0.9282
H 1.5265 -0.6228 1.0576
H 1.8729 0.7793 -0.9011
H 0.0672 2.1042 -1.9922
H -1.1886 1.2712 -0.9655
H 0.7964 -0.1535 -2.8647